Calculated reaction enthalpies from bond strengths (isolated molecules, 298.15 K, bond dissociation enthalpies in kcal/mol, ±0.5 kcal/mol)

CCC1CCCS1 + F → CCF + C1CCSC1; broken C-C in CCC1CCCS1 80.9, F-H in F 136.3; formed C-F in CCF 113.1, C-H in C1CCSC1 91.2; ΔH 217.2 - 204.3 = 12.9 kcal/mol

CCC1CCCSC1 + N → CN + CC1CCCSC1; broken C-C in CCC1CCCSC1 89.3, N-H in N 107.2; formed C-N in CN 84.2, C-H in CC1CCCSC1 101.9; ΔH 196.5 - 186.1 = 10.4 kcal/mol